Computed conformers (gas phase, atoms numbered as in the SMILES, hydrogens last, ±0.1 kcal/mol)

COCN(CSC)c1ncnc(S)n1:

conformer	shape	energy above the lowest (kcal/mol)
1	C1-O2-C3-N4 -72°; O2-C3-N4-C5 -70°; C3-N4-C5-S6 -76°; N4-C5-S6-C7 -69°; C3-N4-C8-N9 -1°	0.00
2	C1-O2-C3-N4 -72°; O2-C3-N4-C5 -70°; C3-N4-C5-S6 -76°; N4-C5-S6-C7 -67°; C3-N4-C8-N9 -1°	0.43
3	C1-O2-C3-N4 177°; O2-C3-N4-C5 -77°; C3-N4-C5-S6 -77°; N4-C5-S6-C7 -66°; C3-N4-C8-N9 3°	1.69
4	C1-O2-C3-N4 180°; O2-C3-N4-C5 -76°; C3-N4-C5-S6 -77°; N4-C5-S6-C7 -66°; C3-N4-C8-N9 -177°	1.82
5	C1-O2-C3-N4 65°; O2-C3-N4-C5 -106°; C3-N4-C5-S6 -73°; N4-C5-S6-C7 -64°; C3-N4-C8-N9 1°	2.97

CC(=O)Nc1csc(C(=O)O)n1:

conformer	shape	energy above the lowest (kcal/mol)
1	C1-C2-N4-C5 -179°; C2-N4-C5-C6 -1°; S7-C8-C9-O10 0°; C8-C9-O11-H18 0°; hydrogen bond O11-H···N12 2.12 Å	0.00
2	C1-C2-N4-C5 179°; C2-N4-C5-C6 0°; S7-C8-C9-O10 0°; C8-C9-O11-H18 180°	1.13
3	C1-C2-N4-C5 -179°; C2-N4-C5-C6 0°; S7-C8-C9-O10 180°; C8-C9-O11-H18 180°	1.84
4	C1-C2-N4-C5 0°; C2-N4-C5-C6 0°; S7-C8-C9-O10 0°; C8-C9-O11-H18 0°; hydrogen bond O11-H···N12 2.14 Å	5.00
5	C1-C2-N4-C5 0°; C2-N4-C5-C6 180°; S7-C8-C9-O10 0°; C8-C9-O11-H18 0°; hydrogen bond O11-H···N12 2.12 Å	5.83

CN(C)[C@](O)(C#N)CC1CCC1:

conformer	shape	energy above the lowest (kcal/mol)
1	C1-N2-C4-O5 -64°; N2-C4-O5-H19 -69°; N2-C4-C8-C9 52°; C4-C8-C9-C10 179°	0.00
2	C1-N2-C4-O5 168°; N2-C4-O5-H19 -47°; N2-C4-C8-C9 177°; C4-C8-C9-C10 74°	0.42
3	C1-N2-C4-O5 -69°; N2-C4-O5-H19 173°; N2-C4-C8-C9 171°; C4-C8-C9-C10 176°	0.80
4	C1-N2-C4-O5 -175°; N2-C4-O5-H19 53°; N2-C4-C8-C9 -56°; C4-C8-C9-C10 -84°	1.28
5	C1-N2-C4-O5 157°; N2-C4-O5-H19 -46°; N2-C4-C8-C9 58°; C4-C8-C9-C10 174°	1.52

Br[C@]12CCCCS[C@H]1OCNC2:

conformer	shape	energy above the lowest (kcal/mol)
1	differs in other angles	0.00
2	differs in other angles	1.23
3	differs in other angles	6.51
4	differs in other angles	6.67
5	differs in other angles	7.31

COC[C@H](C=O)Cc1ccc(Cl)cc1:

conformer	shape	energy above the lowest (kcal/mol)
1	C1-O2-C3-C4 -179°; O2-C3-C4-C5 65°; C3-C4-C5-O6 -140°; C3-C4-C7-C8 -59°; C4-C7-C8-C9 97°	0.00
2	C1-O2-C3-C4 179°; O2-C3-C4-C5 66°; C3-C4-C5-O6 123°; C3-C4-C7-C8 -57°; C4-C7-C8-C9 97°	1.00
3	C1-O2-C3-C4 179°; O2-C3-C4-C5 -57°; C3-C4-C5-O6 -100°; C3-C4-C7-C8 -168°; C4-C7-C8-C9 -98°	1.31
4	C1-O2-C3-C4 -180°; O2-C3-C4-C5 -61°; C3-C4-C5-O6 -122°; C3-C4-C7-C8 -64°; C4-C7-C8-C9 111°	1.39
5	C1-O2-C3-C4 -179°; O2-C3-C4-C5 -173°; C3-C4-C5-O6 -6°; C3-C4-C7-C8 -172°; C4-C7-C8-C9 -103°	1.49

Nc1nc(COC(F)(F)F)n[nH]1:

conformer	shape	energy above the lowest (kcal/mol)
1	H13-N1-C2-N3 141°; N3-C4-C5-O6 -73°; C4-C5-O6-C7 175°; C5-O6-C7-F8 59°	0.00
2	H13-N1-C2-N3 -143°; N3-C4-C5-O6 62°; C4-C5-O6-C7 71°; C5-O6-C7-F8 -70°	0.43
3	H13-N1-C2-N3 -13°; N3-C4-C5-O6 -62°; C4-C5-O6-C7 -71°; C5-O6-C7-F8 -171°	0.63
4	H13-N1-C2-N3 14°; N3-C4-C5-O6 -98°; C4-C5-O6-C7 71°; C5-O6-C7-F8 168°	1.16
5	H13-N1-C2-N3 -140°; N3-C4-C5-O6 -99°; C4-C5-O6-C7 73°; C5-O6-C7-F8 49°	1.36